Bonds broken and formed (calculated, gas phase, 298.15 K, bond dissociation enthalpies in kcal/mol, ±0.5 kcal/mol):

C=COC(=O)CC(=O)OC + hydrogen bromide (Br) → COC(=O)CC(=O)OBr + ethylene (C=C)
Broken: O-C in C=COC(=O)CC(=O)OC 101.6, Br-H in hydrogen bromide (Br) 87.2
Formed: O-Br in COC(=O)CC(=O)OBr 43.5, C-H in ethylene (C=C) 110.5
ΔH = 188.8 - 154.0 = 34.8 kcal/mol

C=COC(=O)CC(C)(C)C + hydrogen sulfide (S) → CC(C)(C)S + vinyl acetate (C=COC(C)=O)
Broken: C-C in C=COC(=O)CC(C)(C)C 82.8, S-H in hydrogen sulfide (S) 90.9
Formed: C-S in CC(C)(C)S 73.0, C-H in vinyl acetate (C=COC(C)=O) 98.3
ΔH = 173.7 - 171.3 = 2.4 kcal/mol

C=COC(=O)CCC(C)=O + ammonia (N) → acetamide (CC(N)=O) + C=COC(=O)CC
Broken: C-C in C=COC(=O)CCC(C)=O 85.1, N-H in ammonia (N) 107.2
Formed: C-N in acetamide (CC(N)=O) 98.0, C-H in C=COC(=O)CC 101.9
ΔH = 192.3 - 199.9 = -7.6 kcal/mol

C=COC(=O)CCN + hydrogen peroxide (OO) → hydroxylamine (NO) + C=COC(=O)CCO
Broken: N-C in C=COC(=O)CCN 87.0, O-O in hydrogen peroxide (OO) 50.1
Formed: N-O in hydroxylamine (NO) 63.6, C-O in C=COC(=O)CCO 96.1
ΔH = 137.1 - 159.7 = -22.6 kcal/mol

C=COC(=O)CCl + methane (C) → vinyl acetate (C=COC(C)=O) + chloromethane (CCl)
Broken: C-C in C=COC(=O)CCl 87.5, C-H in methane (C) 104.7
Formed: C-C in vinyl acetate (C=COC(C)=O) 94.6, C-H in chloromethane (CCl) 99.1
ΔH = 192.2 - 193.7 = -1.5 kcal/mol

C=COC(=O)CN + methane (C) → C=COC(=O)C(C)N + hydrogen ([H][H])
Broken: C-H in C=COC(=O)CN 79.8, C-H in methane (C) 104.7
Formed: C-C in C=COC(=O)C(C)N 70.2, H-H in hydrogen ([H][H]) 104.1
ΔH = 184.5 - 174.3 = 10.2 kcal/mol